Geometry, calculated (gas phase, Å, at the energy minimum)

30
C13H14FNS
C 0.467 0.221 -0.710
C -1.965 -0.959 1.477
H 1.519 0.707 1.058
H -0.924 1.534 -1.698
C -0.656 -0.268 -2.808
H -2.654 -0.666 0.699
H 1.772 -1.319 0.005
C -1.010 -2.338 3.074
H 2.173 2.096 -1.626
H 1.353 -2.848 -1.914
H 0.280 3.022 -0.480
H -0.808 -3.168 3.730
C -2.005 -2.212 2.151
C -0.414 0.580 -1.734
H -0.355 1.882 2.197
C -0.006 -1.489 -2.844
S -0.026 -0.936 3.128
H -1.332 0.002 -3.605
C 0.869 -1.885 -1.851
C 0.698 1.131 0.471
F -0.233 -2.314 -3.880
H -1.385 1.594 0.803
C -0.947 -0.152 1.901
C -0.547 1.188 1.374
C 1.108 2.547 0.050
N 2.294 2.647 -0.786
H 1.275 3.141 0.950
C 1.098 -1.019 -0.787
H -2.738 -2.980 1.959
H 3.096 2.260 -0.304
SMILES: NC[C@@H](Cc1cccs1)c1ccc(F)cc1